## Bond dissociation enthalpy by substituent (computed, gas phase, 298.15 K, ±0.02 eV)

substituent: molecule, product, bond dissociation enthalpy (eV)
ethyl: CCc1ccc(Cl)cn1, CCc1c[c]c(Cl)cn1 + [H], 4.929
benzyl: Clc1ccc(Cc2ccccc2)nc1, Clc1[c]cc(Cc2ccccc2)nc1 + [H], 4.933
amino: Nc1ccc(Cl)cn1, Nc1c[c]c(Cl)cn1 + [H], 4.938
mercapto: Sc1ccc(Cl)cn1, Sc1c[c]c(Cl)cn1 + [H], 4.948
formyl: O=Cc1ccc(Cl)cn1, O=Cc1c[c]c(Cl)cn1 + [H], 4.950
methoxy: COc1ccc(Cl)cn1, COc1c[c]c(Cl)cn1 + [H], 4.950
ethynyl: C#Cc1ccc(Cl)cn1, C#Cc1c[c]c(Cl)cn1 + [H], 4.952
methoxycarbonyl: COC(=O)c1ccc(Cl)cn1, COC(=O)c1c[c]c(Cl)cn1 + [H], 4.954
hydroxy: Oc1ccc(Cl)cn1, Oc1c[c]c(Cl)cn1 + [H], 4.958
methylsulfonyl: CS(=O)(=O)c1ccc(Cl)cn1, CS(=O)(=O)c1c[c]c(Cl)cn1 + [H], 4.961
acetoxy: CC(=O)Oc1ccc(Cl)cn1, CC(=O)Oc1c[c]c(Cl)cn1 + [H], 4.966
nitro: O=[N+]([O-])c1ccc(Cl)cn1, O=[N+]([O-])c1c[c]c(Cl)cn1 + [H], 4.987

vinyl: C=CC(O)c1ccccc1, C=C[C](O)c1ccccc1 + [H], 3.217
methoxycarbonyl: COC(=O)C(O)c1ccccc1, COC(=O)[C](O)c1ccccc1 + [H], 3.312
trimethylsilyl: C[Si](C)(C)C(O)c1ccccc1, C[Si](C)(C)[C](O)c1ccccc1 + [H], 3.537
mercapto: OC(S)c1ccccc1, O[C](S)c1ccccc1 + [H], 3.557
cyclopropyl: OC(c1ccccc1)C1CC1, O[C](c1ccccc1)C1CC1 + [H], 3.628
dimethylamino: CN(C)C(O)c1ccccc1, CN(C)[C](O)c1ccccc1 + [H], 3.642
chloro: OC(Cl)c1ccccc1, O[C](Cl)c1ccccc1 + [H], 3.703
phenoxy: OC(Oc1ccccc1)c1ccccc1, O[C](Oc1ccccc1)c1ccccc1 + [H], 3.754

4-chlorophenyl: CC(=O)NCC(=N)OCc1ccc(Cl)cc1, CC(=O)NCC(=N)O[CH]c1ccc(Cl)cc1 + [H], 3.726
dimethylphosphino: CC(=O)NCC(=N)OCP(C)C, CC(=O)NCC(=N)O[CH]P(C)C + [H], 4.122
oxiranyl: CC(=O)NCC(=N)OCC1CO1, CC(=O)NCC(=N)O[CH]C1CO1 + [H], 4.155
propargyl: C#CCCOC(=N)CNC(C)=O, C#CC[CH]OC(=N)CNC(C)=O + [H], 4.289
H: COC(=N)CNC(C)=O, [CH2]OC(=N)CNC(C)=O + [H], 4.313
methylsulfonyl: CC(=O)NCC(=N)OCS(C)(=O)=O, CC(=O)NCC(=N)O[CH]S(C)(=O)=O + [H], 4.406